Electron affinities of radicals, computed (isolated molecules, 298.15 K, ±1.8 kJ/mol)

radical: anion | electron affinity (kJ/mol)
[O]C(=CC(=O)O)CCl: O=C(O)C=C([O-])CCl | 347
[C]#CNC(=O)O: [C-]#CNC(=O)O | 323
C#C[N]C(=O)O: C#C[N-]C(=O)O | 298
C#CNC([O])=O: C#CNC(=O)[O-] | 377
C[CH]C(=O)C=CCCO: C[CH-]C(=O)C=CCCO | 221
CCC(=O)C=CCC[O]: CCC(=O)C=CCC[O-] | 229